Geometry of COCNC(=O)c1cccc(C#N)c1, C10H10N2O2, calculated (isolated molecules, Å, at the energy minimum):

24
C10H10N2O2
O -1.765 -0.266 -1.274
C -1.566 2.476 -0.683
H -2.318 2.046 -1.345
N -0.529 1.484 -0.530
H -3.731 1.568 0.438
C 1.517 -2.849 -0.978
H -2.345 0.988 1.382
H -0.287 -2.156 -1.937
C 0.486 -1.949 -1.211
C 3.390 -1.090 1.710
C 0.422 -0.749 -0.504
H 1.566 -3.770 -1.538
H -1.138 3.372 -1.124
H 1.337 0.432 1.060
C -2.933 1.870 1.120
C 2.410 -1.381 0.703
H -3.360 2.296 2.022
C 1.383 -0.467 0.461
H 0.363 1.782 -0.179
N 4.178 -0.846 2.524
C 2.485 -2.570 -0.021
C -0.729 0.166 -0.803
H 3.289 -3.264 0.174
O -2.125 2.877 0.535

Rotational constants (GHz): 1.197, 0.369, 0.301